Distorted molecules: calculated positions (Å) and forces (meV/Å, ±9); atoms in the order of the SMILES, hydrogens last

Cc1ccc(COCC=O)cc1

Energy above the relaxed shape: 2790 meV

atom x y z Fx Fy Fz
C1 3.496 -1.584 0.451 20 -11 30
C2 2.163 -0.900 0.553 -20 18 -15
C3 0.989 -1.643 0.709 23 19 6
C4 -0.241 -1.016 0.837 -12 20 4
C5 -0.334 0.376 0.808 31 -25 -2
C6 -1.678 1.041 0.934 194 166 -158
O7 -2.598 0.621 -0.062 -779 -317 -1023
C8 -2.211 1.014 -1.356 3530 2168 1179
C9 -3.025 0.714 -2.454 -4934 -6791 15523
O10 -3.247 0.794 -3.494 -667 3140 -16177
C11 0.828 1.120 0.641 11 -34 6
C12 2.064 0.488 0.518 -27 -21 6
H13 4.217 -0.963 -0.078 1 5 -3
H14 3.900 -1.790 1.443 -3 0 -17
H15 3.411 -2.534 -0.073 -4 -1 -5
H16 1.045 -2.723 0.731 -2 -12 -3
H17 -1.141 -1.605 0.949 -17 -10 0
H18 -1.559 2.130 0.894 14 -11 31
H19 -2.149 0.782 1.880 -65 -25 -69
H20 -1.244 0.586 -1.642 405 143 323
H21 -2.132 2.105 -1.439 518 315 483
H22 -4.045 -0.107 -1.872 1773 1225 -119
H23 0.771 2.200 0.603 -2 26 -1
H24 2.958 1.082 0.385 13 13 1

C#CC[C@@H]1C(=O)N[C@@H]1C(N)=O

Energy above the relaxed shape: 449 meV

atom x y z Fx Fy Fz
C1 -2.135 -1.962 1.277 3669 3450 332
C2 -1.238 -1.112 1.379 -2446 -2274 -275
C3 -0.155 -0.146 1.464 209 442 1030
C4 0.922 -0.404 0.453 375 -1743 -40
C5 2.101 0.550 0.433 1936 456 3693
O6 2.842 0.980 1.305 -872 -421 -892
N7 2.055 0.755 -0.873 -785 887 -2422
C8 0.771 0.069 -1.014 151 -1830 -1346
C9 -0.375 0.940 -1.371 -1396 1871 305
N10 -1.636 0.395 -1.405 3493 -2932 745
O11 -0.208 2.139 -1.575 156 -603 -172
H12 -2.899 -2.634 1.226 -1440 -1323 -98
H13 -0.542 0.869 1.346 -66 -19 128
H14 0.306 -0.212 2.481 -334 138 -748
H15 1.224 -1.495 0.547 -153 1366 -326
H16 2.291 1.613 -1.379 10 -500 403
H17 0.811 -0.762 -1.753 10 424 429
H18 -1.762 -0.523 -0.960 -271 903 -460
H19 -2.359 0.999 -1.536 -2247 1708 -288